Tautomers (computed, gas phase, 298.15 K, ±0.4 kcal/mol)

| tautomer A | tautomer B | ΔH (A to B) (kcal/mol) | ΔG (A to B) (kcal/mol) |
| --- | --- | --- | --- |
| CC(C=O)CC=CO | CC(C=O)CCC=O | -6.0 | -6.8 |
| CC(=CO)CCC=O | CC(C=O)CCC=O | -4.8 | -5.7 |
| CC(=CO)CC=CO | CC(C=O)CCC=O | -15.5 | -15.2 |
| CC(=CO)CCCO | CC(C=O)CCCO | -4.3 | -4.2 |
| CC(=CO)CCN(C)C | CC(C=O)CCN(C)C | -4.0 | -4.0 |
| CC(=CO)CC=[N+]([O-])O | CC(C=O)CC[N+](=O)[O-] | -15.7 | -16.4 |
| CC(=CO)CC[N+](=O)[O-] | CC(C=O)CC[N+](=O)[O-] | -6.0 | -6.6 |
| CC(C=O)CC=[N+]([O-])O | CC(C=O)CC[N+](=O)[O-] | -12.0 | -11.6 |